Computed acidities (gas phase, 298.15 K, from a machine-learned potential, ±0.5 kcal/mol)

CCNC(=O)OCN(C)C

ion formed: atom | deprotonation enthalpy (kcal/mol)
CC[N-]C(=O)OCN(C)C: N | 359.2

C=C(O)CCC(=O)O

C=C(O)CCC(=O)[O-]: O | 328.7
C=C(O)C[CH-]C(=O)O: C | 353.4

O=S(=O)(CS)NCS

O=S(=O)(CS)NC[S-]: S | 327.6
O=S(=O)(C[S-])NCS: S | 329.6
O=S(=O)(CS)[N-]CS: N | 335.9
O=S(=O)([CH-]S)NCS: C | 351.6

O=S(=O)(NCO)c1cccc(Cl)c1

O=S(=O)([N-]CO)c1cccc(Cl)c1: N | 334.2

CS(=O)(=O)c1ncccc1N

CS(=O)(=O)c1ncccc1[NH-]: N | 350.5
[CH2-]S(=O)(=O)c1ncccc1N: C | 363.5

CC(=O)OC1CCNC1

[CH2-]C(=O)OC1CCNC1: C | 368.2
CC(=O)OC1CC[N-]C1: N | 384.9